**Computed tautomeric equilibria (gas phase, 298.15 K, ±2 kJ/mol)**

tautomer A: tautomer B; ΔH (A to B) (kJ/mol); ΔG (A to B) (kJ/mol); B at equilibrium (%)
C=C(O)[SiH2]CB(O)O: CC(=O)[SiH2]CB(O)O; -36.7; -39.1; >99
CN(C)C=C(O)Nc1cccc(Br)c1: CN(C)CC(=O)Nc1cccc(Br)c1; -95.2; -93.9; >99
CN(C)CC(O)=Nc1cccc(Br)c1: CN(C)CC(=O)Nc1cccc(Br)c1; -52.6; -53.0; >99
C=CC1C=NC=CC1=S: C=Cc1cnccc1S; -119.4; -118.8; >99
C=Cc1c[nH]ccc1=S: C=Cc1cnccc1S; -24.6; -26.0; >99
OC(O)=C(NC1CCC1)C1CCC1: O=C(O)C(NC1CCC1)C1CCC1; -97.2; -96.8; >99